**Interaction energies (calculated, gas phase, molecules kept rigid in the shapes that they have in contact, zero with the same shapes far apart, ±0.4 kJ/mol)**

NC(=S)CF and trimethylamine (CN(C)C), H···N:

distance (Å): interaction energy (kJ/mol)
- 1.47: -19.6
- 1.67: -43.0
- 1.87: -48.2
- 2.07: -45.4
- 2.27: -39.5
- 2.57: -29.9
- 2.87: -21.8
- 3.37: -12.6
- 3.87: -7.5
- 4.87: -3.0
- 5.87: -1.3
- 7.87: -0.4

NC/C=C/Cl and acetonitrile (CC#N), Cl···H:

- 2.40: -14.8
- 2.60: -23.9
- 2.80: -26.1
- 3.00: -24.8
- 3.20: -22.2
- 3.50: -17.9
- 3.80: -14.0
- 4.30: -9.4
- 4.80: -6.4
- 5.80: -3.3
- 6.80: -1.9
- 8.80: -0.8

N#C[C@@H](N)CN and dimethyl ether (COC), C···O:

- 2.78: -14.1
- 2.98: -23.8
- 3.18: -26.1
- 3.38: -24.8
- 3.58: -22.1
- 3.88: -17.5
- 4.18: -13.5
- 4.68: -8.6
- 5.18: -5.7
- 6.18: -2.7
- 7.18: -1.5
- 9.18: -0.7

ethanol (CCO) and trimethylamine (CN(C)C), H···N:

- 1.48: -11.3
- 1.68: -31.8
- 1.88: -36.2
- 2.08: -33.9
- 2.28: -29.3
- 2.58: -21.9
- 2.88: -15.9
- 3.38: -9.3
- 3.88: -5.6
- 4.88: -2.4
- 5.88: -1.1
- 7.88: -0.4

CSC[P@@H]SC and N-methylacetamide (CNC(C)=O), S···C:

- 3.00: -22.3
- 3.20: -30.5
- 3.40: -32.5
- 3.60: -31.4
- 3.80: -28.8
- 4.10: -24.4
- 4.40: -20.1
- 4.90: -14.3
- 5.40: -10.0
- 6.40: -4.9
- 7.40: -2.6
- 9.40: -0.9

CC[C@@H]1CCN1 and hydrogen fluoride (F), N···H:

- 1.22: -15.4
- 1.42: -59.4
- 1.62: -68.5
- 1.82: -63.8
- 2.02: -54.7
- 2.32: -40.7
- 2.62: -29.3
- 3.12: -16.9
- 3.62: -10.2
- 4.62: -4.3
- 5.62: -2.1
- 7.62: -0.7